# Calculated bond dissociation enthalpy by substituent (gas phase, 298.15 K, machine-learned potential, ±0.5 kcal/mol)

substituent: molecule | product | bond dissociation enthalpy (kcal/mol)
cyclopropyl: O=C(CO)C(O)C1CC1 | [O]C(C(=O)CO)C1CC1 + [H] | 106.6
phenyl: O=C(CO)C(O)c1ccccc1 | [O]C(C(=O)CO)c1ccccc1 + [H] | 107.2
cyclobutyl: O=C(CO)C(O)C1CCC1 | [O]C(C(=O)CO)C1CCC1 + [H] | 107.3
2-thienyl: O=C(CO)C(O)c1cccs1 | [O]C(C(=O)CO)c1cccs1 + [H] | 107.5
ethyl: CCC(O)C(=O)CO | CCC([O])C(=O)CO + [H] | 107.5
4-(trifluoromethyl)phenyl: O=C(CO)C(O)c1ccc(C(F)(F)F)cc1 | [O]C(C(=O)CO)c1ccc(C(F)(F)F)cc1 + [H] | 107.5
acetamido: CC(=O)NC(O)C(=O)CO | CC(=O)NC([O])C(=O)CO + [H] | 107.8
4-nitrophenyl: O=C(CO)C(O)c1ccc([N+](=O)[O-])cc1 | [O]C(C(=O)CO)c1ccc([N+](=O)[O-])cc1 + [H] | 108.0
acetyl: CC(=O)C(O)C(=O)CO | CC(=O)C([O])C(=O)CO + [H] | 109.5
2-furyl: O=C(CO)C(O)c1ccco1 | [O]C(C(=O)CO)c1ccco1 + [H] | 109.7
carbamoyl: NC(=O)C(O)C(=O)CO | NC(=O)C([O])C(=O)CO + [H] | 111.0
formyl: O=CC(O)C(=O)CO | [O]C(C=O)C(=O)CO + [H] | 111.0

2-thienyl: N#CC(=O)CCC(=O)c1cccs1 | N#CC(=O)[CH]CC(=O)c1cccs1 + [H] | 91.8
H: N#CC(=O)CCC=O | N#CC(=O)[CH]CC=O + [H] | 92.2
methyl: CC(=O)CCC(=O)C#N | CC(=O)C[CH]C(=O)C#N + [H] | 92.2
hydroxy: N#CC(=O)CCC(=O)O | N#CC(=O)[CH]CC(=O)O + [H] | 92.3
trifluoromethoxy: N#CC(=O)CCC(=O)OC(F)(F)F | N#CC(=O)[CH]CC(=O)OC(F)(F)F + [H] | 92.9
acetyl: CC(=O)C(=O)CCC(=O)C#N | CC(=O)C(=O)C[CH]C(=O)C#N + [H] | 93.1